# Isomers, computed (gas phase, 298.15 K)

## C13H28BN2O2P (±0.8 kcal/mol)

| isomer | enthalpy above the lowest of these (kcal/mol) |
| --- | --- |
| CP(C)[C@H]1CCNC[C@@]2(B(O)O)CCNCC[C@@H]2C1 | 15.0 |
| CP(C)[C@]1(B(O)O)CCC[C@@H]1CN[C@@H]1CCCCN1 | 0.0 |

## C7H9F3O (±0.2 kcal/mol)

| isomer | enthalpy above the lowest of these (kcal/mol) |
| --- | --- |
| CC(=O)[C@H]1CC[C@H]1C(F)(F)F | 2.2 |
| CC(=O)[C@H]1CC[C@@H]1C(F)(F)F | 0.0 |